Reaction thermochemistry (calculated, isolated molecules, 298.15 K, machine-learned potential, ±0.7 kcal/mol)

{"reaction": "C#CC(c1ccccc1)c1ccc(Cl)cc1 + chlorine (ClCl) = C#CC(Cl)(c1ccccc1)c1ccc(Cl)cc1 + hydrogen chloride (Cl)", "type": "chlorination of a saturated carbon", "reaction_enthalpy_kcal_per_mol": -25.0, "gibbs_energy_of_reaction_kcal_per_mol": -24.1}
{"reaction": "C#CC(c1ccccc1)c1ccc(Cl)cc1 + chlorine (ClCl) = C#CC(c1ccc(Cl)cc1)c1cccc(Cl)c1 + hydrogen chloride (Cl)", "type": "chlorination of the aromatic ring", "reaction_enthalpy_kcal_per_mol": -29.2, "gibbs_energy_of_reaction_kcal_per_mol": -28.4}
{"reaction": "C#CC(c1ccccc1)c1ccc(Cl)cc1 + chlorine (ClCl) = C#CC(c1ccccc1)c1ccc(Cl)c(Cl)c1 + hydrogen chloride (Cl)", "type": "chlorination of the aromatic ring", "reaction_enthalpy_kcal_per_mol": -27.2, "gibbs_energy_of_reaction_kcal_per_mol": -26.4}
{"reaction": "C#CC(c1ccccc1)c1ccc(Cl)cc1 + nitric acid (O[N+](=O)[O-]) = C#CC(c1ccc(Cl)cc1)c1ccc([N+](=O)[O-])cc1 + water (O)", "type": "nitration of the aromatic ring with nitric acid", "reaction_enthalpy_kcal_per_mol": -30.4, "gibbs_energy_of_reaction_kcal_per_mol": -28.8}
{"reaction": "C=CC(=N)CCCl + hydrogen bromide (Br) = N=C(CCCl)CCBr", "type": "addition of hydrogen bromide to the C=C bond", "reaction_enthalpy_kcal_per_mol": -14.1, "gibbs_energy_of_reaction_kcal_per_mol": -3.5}
{"reaction": "C=CC(=N)CCCl + hydrogen chloride (Cl) = N=C(CCCl)CCCl", "type": "addition of hydrogen chloride to the C=C bond", "reaction_enthalpy_kcal_per_mol": -12.0, "gibbs_energy_of_reaction_kcal_per_mol": -1.5}
{"reaction": "C=CC(=N)CCCl + methane (C) = C=CC(=N)CC + chloromethane (CCl)", "type": "exchange of groups with methane", "reaction_enthalpy_kcal_per_mol": 4.7, "gibbs_energy_of_reaction_kcal_per_mol": 3.7}
{"reaction": "C=CC(=N)CCCl + water (O) = C=CC(=N)CCO + hydrogen chloride (Cl)", "type": "exchange of chlorine for hydroxyl", "reaction_enthalpy_kcal_per_mol": 3.5, "gibbs_energy_of_reaction_kcal_per_mol": 4.7}
{"reaction": "O=C(O)c1cc(NO)no1 + nitric acid (O[N+](=O)[O-]) = O=C(O)c1onc(NO)c1[N+](=O)[O-] + water (O)", "type": "nitration of the aromatic ring with nitric acid", "reaction_enthalpy_kcal_per_mol": -19.3, "gibbs_energy_of_reaction_kcal_per_mol": -17.0}
{"reaction": "O=C(O)c1cc(NO)no1 + methanol (CO) = COC(=O)c1cc(NO)no1 + water (O)", "type": "esterification with methanol", "reaction_enthalpy_kcal_per_mol": -5.5, "gibbs_energy_of_reaction_kcal_per_mol": -4.3}
{"reaction": "O=C(O)c1cc(NO)no1 + chlorine (ClCl) = O=C(O)c1onc(NO)c1Cl + hydrogen chloride (Cl)", "type": "chlorination of the aromatic ring", "reaction_enthalpy_kcal_per_mol": -22.7, "gibbs_energy_of_reaction_kcal_per_mol": -22.1}
{"reaction": "O=C(O)c1cc(NO)no1 + methylamine (CN) = CNC(=O)c1cc(NO)no1 + water (O)", "type": "condensation of the acid with methylamine", "reaction_enthalpy_kcal_per_mol": -10.9, "gibbs_energy_of_reaction_kcal_per_mol": -10.4}